Proton affinities of C#CCCC(=O)OC(C)CCC#N, computed (isolated molecules, 298.15 K, from a machine-learned potential, ±0.6 kcal/mol)

ion formed: atom, proton affinity (kcal/mol)
C#CCCC(=[OH+])OC(C)CCC#N: O, 209.8
C#CCCC(=O)OC(C)CCC#[NH+]: N, 200.1
C#CCCC(=O)[OH+]C(C)CCC#N: O, 184.9